## Computed conformers (isolated molecules, atoms numbered as in the SMILES, hydrogens last, ±0.1 kcal/mol)

### CCC(C)(C)P(C)C

| conformer | shape | ΔE (kcal/mol) |
| --- | --- | --- |
| 1 | C1-C2-C3-C4 -56°; C2-C3-P6-C7 172° | 0.00 |
| 2 | C1-C2-C3-C4 -60°; C2-C3-P6-C7 -174° | 0.14 |
| 3 | C1-C2-C3-C4 60°; C2-C3-P6-C7 -31° | 1.80 |
| 4 | C1-C2-C3-C4 155°; C2-C3-P6-C7 42° | 2.00 |

### CC(=O)OCNC(=O)[C@@H](C)N(C)C

| conformer | shape | ΔE (kcal/mol) |
| --- | --- | --- |
| 1 | C1-C2-O4-C5 -179°; C2-O4-C5-N6 -69°; O4-C5-N6-C7 -87°; C5-N6-C7-O8 -9°; N6-C7-C9-C10 -161° | 0.00 |
| 2 | C1-C2-O4-C5 178°; C2-O4-C5-N6 179°; O4-C5-N6-C7 84°; C5-N6-C7-O8 10°; N6-C7-C9-C10 -89° | 2.08 |
| 3 | C1-C2-O4-C5 -179°; C2-O4-C5-N6 179°; O4-C5-N6-C7 -84°; C5-N6-C7-O8 -9°; N6-C7-C9-C10 -162° | 2.23 |
| 4 | C1-C2-O4-C5 180°; C2-O4-C5-N6 -67°; O4-C5-N6-C7 -87°; C5-N6-C7-O8 -9°; N6-C7-C9-C10 132° | 2.72 |
| 5 | C1-C2-O4-C5 177°; C2-O4-C5-N6 68°; O4-C5-N6-C7 92°; C5-N6-C7-O8 6°; N6-C7-C9-C10 127° | 3.32 |

### CC#C/C=C/C=C/CF

| conformer | shape | ΔE (kcal/mol) |
| --- | --- | --- |
| 1 | C4-C5-C6-C7 -180°; C6-C7-C8-F9 0° | 0.00 |
| 2 | C4-C5-C6-C7 -30°; C6-C7-C8-F9 122° | 2.93 |